Computed conformers (gas phase, atoms numbered as in the SMILES, hydrogens last, machine-learned potential, ±0.1 kcal/mol)

**CC(=O)N/C=N/CS**

conformer: shape | ΔE (kcal/mol)
1: C1-C2-N4-C5 -179°; C2-N4-C5-N6 179°; C5-N6-C7-S8 -109°; N6-C7-S8-H16 -61° | 0.00
2: C1-C2-N4-C5 180°; C2-N4-C5-N6 -179°; C5-N6-C7-S8 109°; N6-C7-S8-H16 62° | 0.10
3: C1-C2-N4-C5 180°; C2-N4-C5-N6 179°; C5-N6-C7-S8 -110°; N6-C7-S8-H16 -173° | 1.63
4: C1-C2-N4-C5 0°; C2-N4-C5-N6 -179°; C5-N6-C7-S8 106°; N6-C7-S8-H16 59° | 1.66

**CC(=O)N/C=N\CS**

1: C1-C2-N4-C5 -174°; C2-N4-C5-N6 -177°; C5-N6-C7-S8 -66°; N6-C7-S8-H16 -48° | 0.00
2: C1-C2-N4-C5 172°; C2-N4-C5-N6 178°; C5-N6-C7-S8 72°; N6-C7-S8-H16 -177° | 1.44
3: C1-C2-N4-C5 5°; C2-N4-C5-N6 -176°; C5-N6-C7-S8 -71°; N6-C7-S8-H16 -50° | 1.47
4: C1-C2-N4-C5 -5°; C2-N4-C5-N6 176°; C5-N6-C7-S8 74°; N6-C7-S8-H16 -175° | 2.82
5: C1-C2-N4-C5 -177°; C2-N4-C5-N6 -179°; C5-N6-C7-S8 170°; N6-C7-S8-H16 58° | 3.31